**Calculated geometry (gas phase, Å, at the energy minimum)**

36
C11H18N4O2S
C -1.841 2.494 -0.645
O -0.933 -2.047 2.601
O -1.489 -3.268 0.498
H 2.382 0.857 -0.292
H 3.437 -3.796 -0.670
H -1.698 -0.942 -0.215
H -1.297 1.966 2.075
H 2.022 -2.069 2.856
C -2.594 1.650 0.389
H -1.435 3.396 -0.180
C 1.410 1.462 -2.176
H 0.533 2.154 0.452
S -0.725 -2.294 1.213
H 0.905 -3.566 -0.885
C -1.676 1.121 1.495
H 2.311 2.048 -2.345
H -2.518 2.811 -1.441
H -3.398 2.232 0.839
H -1.106 0.767 -1.669
C 1.450 0.696 -0.830
H -0.159 2.552 -2.978
C 2.027 -2.487 1.866
H 1.308 0.754 -3.005
C -0.467 0.356 0.942
C -0.692 1.673 -1.189
N -0.853 -0.926 0.339
C 0.950 -2.690 1.043
N 3.175 -2.914 1.250
C 0.242 1.239 -0.072
H 1.339 -0.376 -0.993
C 2.791 -3.367 0.076
H -2.225 0.477 2.181
N 1.455 -3.247 -0.106
N 0.242 2.359 -2.069
H -3.083 0.813 -0.120
H 0.210 0.113 1.762

Structure: O=S(=O)(N[C@@H]1CCC[C@H]2NCC[C@@H]21)c1cnc[nH]1